## Isomers, calculated (gas phase, 298.15 K)

### C11H20O3 (±0.6 kcal/mol)

isomer: relative enthalpy (kcal/mol)
CC(C)(C)[C@@H]1C[C@@H](C(=O)O)CC[C@@H]1O: 0.0
CC(C)(C)[C@@H]1COCCC[C@H]1C(=O)O: 16.5
COC[C@@H](C)[C@@H]1CCC[C@H]1C(=O)OC: 25.6
CC(=O)[C@@]1(C)CCC[C@H](CCO)CO1: 31.5
C1CC[C@@H](CO[C@H]2CCCOC2)OC1: 48.1

### C7H9FO4 (±0.2 kcal/mol)

COC(=O)[C@@H]1C(=O)OC[C@H]1CF: 0.0
COC(=O)[C@@H]1C(=O)OC[C@@H]1CF: 2.0

### C10H11Cl (±0.5 kcal/mol)

Clc1ccc2c(c1)CCCC2: 0.0
C=C(C)c1cccc(CCl)c1: 17.0
C=C(C)c1ccc(CCl)cc1: 17.1
ClCC/C=C/c1ccccc1: 18.1
C=CC[C@@H](Cl)c1ccccc1: 20.7
C=CCCc1cccc(Cl)c1: 21.1
C=CCc1cccc(CCl)c1: 21.1
Cc1cccc(C2CC2)c1Cl: 24.0
Clc1cccc(C2CCC2)c1: 24.9
ClCc1ccc(C2CC2)cc1: 26.4
Cl[C@@H]1C[C@H]1Cc1ccccc1: 28.4
CC#C/C=C/C=C/C=C/CCl: 74.0

### C7H18BNO2Si (±0.5 kcal/mol)

C[Si](C)(C)OB(O)N1CCCC1: 0.0
C[Si](C)(C)[C@@H]1CCCN1B(O)O: 29.6